# Bond lengths and angles (computed, gas phase, atoms numbered as in the SMILES, hydrogens last)

## CC(=O)O[C@@H](C=O)/C=C\[C@@H]1CO1

| bond | length (Å) |
| --- | --- |
| C1-C2 | 1.496 |
| C2=O3 | 1.202 |
| C2-O4 | 1.354 |
| O4-C5 | 1.423 |
| C5-C6 | 1.526 |
| C6=O7 | 1.202 |
| C5-C8 | 1.500 |
| C8=C9 | 1.334 |
| C9-C10 | 1.480 |
| C10-C11 | 1.467 |
| C11-O12 | 1.430 |
| O12-C10 | 1.428 |
| C1-H13 | 1.084 |
| C1-H14 | 1.087 |
| C1-H15 | 1.088 |
| C5-H16 | 1.087 |
| C6-H17 | 1.101 |
| C8-H18 | 1.083 |
| C9-H19 | 1.084 |
| C10-H20 | 1.085 |
| C11-H21 | 1.082 |
| C11-H22 | 1.083 |

| angle | value (degrees) |
| --- | --- |
| C1-C2-O3 | 126.2 |
| C1-C2-O4 | 110.7 |
| O3-C2-O4 | 123.1 |
| C2-O4-C5 | 114.6 |
| O4-C5-C6 | 110.0 |
| O4-C5-C8 | 106.4 |
| C6-C5-C8 | 109.5 |
| C5-C6-O7 | 123.5 |
| C5-C8-C9 | 126.9 |
| C8-C9-C10 | 126.8 |
| C9-C10-C11 | 121.2 |
| C9-C10-O12 | 118.0 |
| C11-C10-O12 | 59.2 |
| C10-C11-O12 | 59.1 |

## CC(=O)O[C@@H](C=O)/C=C\[C@H]1CO1

| bond | length (Å) |
| --- | --- |
| C1-C2 | 1.496 |
| C2=O3 | 1.202 |
| C2-O4 | 1.354 |
| O4-C5 | 1.422 |
| C5-C6 | 1.527 |
| C6=O7 | 1.202 |
| C5-C8 | 1.501 |
| C8=C9 | 1.336 |
| C9-C10 | 1.479 |
| C10-C11 | 1.469 |
| C11-O12 | 1.428 |
| O12-C10 | 1.430 |
| C1-H13 | 1.089 |
| C1-H14 | 1.084 |
| C1-H15 | 1.087 |
| C5-H16 | 1.088 |
| C6-H17 | 1.100 |
| C8-H18 | 1.082 |
| C9-H19 | 1.083 |
| C10-H20 | 1.084 |
| C11-H21 | 1.083 |
| C11-H22 | 1.082 |

| angle | value (degrees) |
| --- | --- |
| C1-C2-O3 | 126.1 |
| C1-C2-O4 | 110.7 |
| O3-C2-O4 | 123.2 |
| C2-O4-C5 | 114.7 |
| O4-C5-C6 | 109.8 |
| O4-C5-C8 | 106.5 |
| C6-C5-C8 | 109.7 |
| C5-C6-O7 | 123.2 |
| C5-C8-C9 | 127.8 |
| C8-C9-C10 | 127.8 |
| C9-C10-C11 | 122.1 |
| C9-C10-O12 | 118.0 |
| C11-C10-O12 | 59.0 |
| C10-C11-O12 | 59.1 |

## CC(=O)O[C@@H](C=O)/C=C/CC#N

| bond | length (Å) |
| --- | --- |
| C1-C2 | 1.495 |
| C2=O3 | 1.200 |
| C2-O4 | 1.359 |
| O4-C5 | 1.412 |
| C5-C6 | 1.524 |
| C6=O7 | 1.201 |
| C5-C8 | 1.497 |
| C8=C9 | 1.329 |
| C9-C10 | 1.504 |
| C10-C11 | 1.461 |
| C11#N12 | 1.156 |
| C1-H13 | 1.088 |
| C1-H14 | 1.088 |
| C1-H15 | 1.084 |
| C5-H16 | 1.094 |
| C6-H17 | 1.104 |
| C8-H18 | 1.085 |
| C9-H19 | 1.081 |
| C10-H20 | 1.091 |
| C10-H21 | 1.091 |

| angle | value (degrees) |
| --- | --- |
| C1-C2-O3 | 126.4 |
| C1-C2-O4 | 110.6 |
| O3-C2-O4 | 123.0 |
| C2-O4-C5 | 114.6 |
| O4-C5-C6 | 110.4 |
| O4-C5-C8 | 110.1 |
| C6-C5-C8 | 109.3 |
| C5-C6-O7 | 123.6 |
| C5-C8-C9 | 124.3 |
| C8-C9-C10 | 124.5 |
| C9-C10-C11 | 113.2 |
| C10-C11-N12 | 178.2 |